Tautomers, calculated (isolated molecules, 298.15 K, ±0.4 kcal/mol)

| tautomer A | tautomer B | ΔH (A to B) (kcal/mol) | ΔG (A to B) (kcal/mol) |
| --- | --- | --- | --- |
| NCC1CC(F)C(=O)O1 | NCC1CC(F)=C(O)O1 | 28.4 | 28.0 |
| CC(=O)c1ccns1 | C=C(O)c1ccns1 | 11.4 | 11.9 |
| C#CC(=O)CCOC | C#CC(O)=CCOC | 6.0 | 7.1 |
| C=CCC(=O)CP(C)C | CC=CC(O)=CP(C)C | 1.7 | 1.3 |
| C=CCC(=O)CP(C)C | C=CC=C(O)CP(C)C | 5.7 | 5.5 |
| C=CCC(=O)CP(C)C | CC=CC(=O)CP(C)C | -3.9 | -4.2 |
| C=CCC(=O)CP(C)C | C=CCC(O)=CP(C)C | 7.0 | 6.6 |